Conformers, computed (isolated molecules, atoms numbered as in the SMILES, hydrogens last, ±0.4 kJ/mol):

**N[C@@]1(C(F)(F)F)CCS[C@H](Cl)[C@@H]1O**

conformer	shape	ΔE (kJ/mol)
1	H14-N1-C2-C3 55°; N1-C2-C3-F4 51°; C10-C12-O13-H22 47°; N1 on C2 axial; C3 on C2 equatorial; Cl11 on C10 equatorial; O13 on C12 axial	0.00
2	H14-N1-C2-C3 69°; N1-C2-C3-F4 -68°; C10-C12-O13-H22 -58°; N1 on C2 equatorial; C3 on C2 axial; Cl11 on C10 axial; O13 on C12 equatorial	11.26
3	H14-N1-C2-C3 68°; N1-C2-C3-F4 53°; C10-C12-O13-H22 49°; N1 on C2 axial; C3 on C2 equatorial; Cl11 on C10 equatorial; O13 on C12 axial	18.22
4	H14-N1-C2-C3 73°; N1-C2-C3-F4 60°; C10-C12-O13-H22 169°; N1 on C2 axial; C3 on C2 equatorial; Cl11 on C10 equatorial; O13 on C12 axial	25.08
5	H14-N1-C2-C3 -55°; N1-C2-C3-F4 53°; C10-C12-O13-H22 -169°; N1 on C2 equatorial; C3 on C2 axial; Cl11 on C10 axial; O13 on C12 equatorial; hydrogen bond O13-H···N1 2.27 Å	26.69

**N[C@@]1(C(F)(F)F)CCS[C@H](Cl)[C@H]1O**

conformer	shape	ΔE (kJ/mol)
1	H14-N1-C2-C3 -56°; N1-C2-C3-F4 68°; C10-C12-O13-H22 -54°; N1 on C2 axial; C3 on C2 equatorial; Cl11 on C10 equatorial; O13 on C12 equatorial	0.00
2	H14-N1-C2-C3 -53°; N1-C2-C3-F4 -179°; C10-C12-O13-H22 -158°; N1 on C2 axial; C3 on C2 equatorial; Cl11 on C10 equatorial; O13 on C12 equatorial	8.87
3	H14-N1-C2-C3 76°; N1-C2-C3-F4 -49°; C10-C12-O13-H22 -58°; N1 on C2 axial; C3 on C2 equatorial; Cl11 on C10 equatorial; O13 on C12 equatorial	13.18
4	H14-N1-C2-C3 -51°; N1-C2-C3-F4 176°; C10-C12-O13-H22 114°; hydrogen bond O13-H···N1 1.95 Å	18.78
5	H14-N1-C2-C3 63°; N1-C2-C3-F4 59°; C10-C12-O13-H22 -50°	20.02

**N[C@@]1(C(F)(F)F)SCC[C@@H]1OC(F)(F)F**

conformer	shape	ΔE (kJ/mol)
1	H16-N1-C2-C3 -78°; N1-C2-C3-F4 -63°; C9-C10-O11-C12 102°; C10-O11-C12-F13 -58°	0.00
2	H16-N1-C2-C3 -67°; N1-C2-C3-F4 -173°; C9-C10-O11-C12 132°; C10-O11-C12-F13 179°	4.42
3	H16-N1-C2-C3 -162°; N1-C2-C3-F4 54°; C9-C10-O11-C12 104°; C10-O11-C12-F13 -57°	13.36

**N[C@@]1(C(F)(F)F)SCC[C@H]1OC(F)(F)F**

conformer	shape	ΔE (kJ/mol)
1	H16-N1-C2-C3 53°; N1-C2-C3-F4 65°; C9-C10-O11-C12 -104°; C10-O11-C12-F13 178°	0.00
2	H16-N1-C2-C3 -62°; N1-C2-C3-F4 179°; C9-C10-O11-C12 -106°; C10-O11-C12-F13 57°	1.20
3	H16-N1-C2-C3 -164°; N1-C2-C3-F4 -176°; C9-C10-O11-C12 -101°; C10-O11-C12-F13 58°	4.31
4	H16-N1-C2-C3 51°; N1-C2-C3-F4 64°; C9-C10-O11-C12 -131°; C10-O11-C12-F13 63°	12.21

**N[C@@]1(C(F)F)CCCO1**

conformer	shape	ΔE (kJ/mol)
1	H10-N1-C2-C3 -65°; N1-C2-C3-F4 56°	0.00
2	H10-N1-C2-C3 -52°; N1-C2-C3-F4 59°	0.07
3	H10-N1-C2-C3 -180°; N1-C2-C3-F4 70°	2.15
4	H10-N1-C2-C3 173°; N1-C2-C3-F4 59°	6.76
5	H10-N1-C2-C3 64°; N1-C2-C3-F4 -177°	9.57

**N[C@@]1(C(F)F)CS[C@@H](Cl)[C@@H]1Br**

conformer	shape	ΔE (kJ/mol)
1	H12-N1-C2-C3 66°; N1-C2-C3-F4 -57°	0.00
2	H12-N1-C2-C3 -169°; N1-C2-C3-F4 -74°	5.46
3	H12-N1-C2-C3 62°; N1-C2-C3-F4 -49°	5.85
4	H12-N1-C2-C3 178°; N1-C2-C3-F4 51°	9.05
5	H12-N1-C2-C3 -63°; N1-C2-C3-F4 179°	9.12